## Heats of reaction (computed, gas phase, 298.15 K, from a machine-learned potential, ±0.7 kcal/mol)

{"reaction": "O=C(CO)CC(=O)CF + ClCl ⇌ O=C(CO)CC(=O)C(F)Cl + Cl", "delta_h_kcal_per_mol": -26.9, "delta_g_kcal_per_mol": -26.3}
{"reaction": "O=C(CO)CC(=O)CF + C ⇌ CCO + O=CCC(=O)CF", "delta_h_kcal_per_mol": 11.0, "delta_g_kcal_per_mol": 8.5}
{"reaction": "O=C(CO)CC(=O)OC(F)(F)F + [H][H] ⇌ O=C(CC(O)CO)OC(F)(F)F", "delta_h_kcal_per_mol": -19.3, "delta_g_kcal_per_mol": -10.1}
{"reaction": "O=C(CO)CC(=O)OC(F)(F)F + C ⇌ CCC(=O)CO + O=COC(F)(F)F", "delta_h_kcal_per_mol": 5.9, "delta_g_kcal_per_mol": 3.4}
{"reaction": "O=C(Cl)CC(=O)C(F)(F)F + ClCl ⇌ O=C(Cl)C(Cl)C(=O)C(F)(F)F + Cl", "delta_h_kcal_per_mol": -20.6, "delta_g_kcal_per_mol": -19.8}
{"reaction": "O=C(Cl)CC(=O)C(F)(F)F + NO ⇌ O=C(Cl)CC(=NO)C(F)(F)F + O", "delta_h_kcal_per_mol": -15.9, "delta_g_kcal_per_mol": -14.0}
{"reaction": "O=C(Cl)CC(=O)C1CC1 + [H][H] ⇌ CCCC(=O)CC(=O)Cl", "delta_h_kcal_per_mol": -33.9, "delta_g_kcal_per_mol": -26.1}
{"reaction": "O=C(Cl)CC(=O)C1CC1 + CO ⇌ COC(O)(CC(=O)Cl)C1CC1", "delta_h_kcal_per_mol": -8.1, "delta_g_kcal_per_mol": 5.8}